Reaction energies (calculated, isolated molecules, 298.15 K, ±3 kJ/mol)

reaction,type,ΔH (kJ/mol)
COc1ccccc1Cc1ccccc1 + ClCl (chlorine) → COc1cc(Cl)ccc1Cc1ccccc1 + Cl (hydrogen chloride),chlorination of the aromatic ring,-124
COc1ccccc1Cc1ccccc1 + ClCl (chlorine) → COc1ccccc1C(Cl)c1ccccc1 + Cl (hydrogen chloride),chlorination of a saturated carbon,-118
COc1ccccc1Cl + ClCl (chlorine) → COc1cc(Cl)ccc1Cl + Cl (hydrogen chloride),chlorination of the aromatic ring,-121
COc1ccccc1Cl + O[N+](=O)[O-] (nitric acid) → COc1cccc([N+](=O)[O-])c1Cl + O (water),nitration of the aromatic ring with nitric acid,-97
COc1ccccc1F + O[N+](=O)[O-] (nitric acid) → COc1cc([N+](=O)[O-])ccc1F + O (water),nitration of the aromatic ring with nitric acid,-128
COc1ccccc1F + ClCl (chlorine) → COc1c(F)cccc1Cl + Cl (hydrogen chloride),chlorination of the aromatic ring,-107